A distorted molecule: computed positions (Å) and forces (eV/Å, ±0.009); atoms in the order of the SMILES, hydrogens last

# COC/C=C\CCC(=O)O

Energy above the relaxed shape: 11.91 eV

| atom | x (Å) | y (Å) | z (Å) | Fx (eV/Å) | Fy (eV/Å) | Fz (eV/Å) |
| --- | --- | --- | --- | --- | --- | --- |
| C1 | 3.65 | -0.80 | 0.32 | 3.62 | -0.05 | 0.99 |
| O2 | 2.82 | 0.24 | 0.31 | 0.50 | 5.25 | -1.74 |
| C3 | 1.51 | 0.06 | 0.34 | -3.29 | -2.55 | 5.05 |
| C4 | 0.54 | 1.26 | 0.58 | -3.92 | -5.09 | -9.93 |
| C5 | -0.64 | 1.70 | -0.36 | 9.42 | -16.63 | -4.22 |
| C6 | -1.26 | 0.45 | -1.25 | -0.37 | 19.70 | -1.21 |
| C7 | -2.44 | 0.24 | -0.86 | -12.54 | -3.41 | 1.07 |
| C8 | -2.40 | -0.75 | 0.07 | 5.66 | -7.44 | 10.94 |
| O9 | -1.23 | -1.40 | 0.58 | -5.73 | 3.32 | -3.94 |
| O10 | -3.42 | -0.98 | 0.96 | -1.75 | 2.76 | -4.28 |
| H11 | 3.53 | -1.42 | -0.62 | 0.00 | -0.24 | 1.70 |
| H12 | 3.59 | -1.21 | 1.47 | 0.37 | -0.34 | -2.87 |
| H13 | 4.70 | -0.21 | 0.18 | -1.92 | -2.06 | 0.59 |
| H14 | 1.16 | -0.72 | -0.30 | -0.48 | -0.04 | -1.05 |
| H15 | 1.45 | -0.55 | 1.41 | -0.91 | 0.93 | -1.72 |
| H16 | 0.88 | 1.92 | 1.15 | 2.58 | 5.51 | 4.93 |
| H17 | -0.80 | 2.36 | 0.17 | -5.54 | 12.45 | 7.62 |
| H18 | -0.58 | 0.03 | -1.54 | 12.67 | -10.26 | -4.18 |
| H19 | -1.34 | 1.10 | -2.23 | -0.18 | -0.76 | 1.00 |
| H20 | -3.05 | 1.06 | -0.40 | 0.42 | -0.47 | -1.08 |
| H21 | -3.02 | -0.36 | -1.65 | -0.18 | 1.27 | 0.35 |
| H22 | -3.13 | -1.47 | 1.67 | 1.54 | -1.85 | 1.96 |

Bond to hydrogen, length, relaxed length, force on H away from its neighbour:
C1–H11 1.13 1.10 -1.28
C1–H12 1.22 1.09 -2.60
C1–H13 1.21 1.08 -2.73
C3–H14 1.07 1.09 0.82
C3–H15 1.23 1.11 -1.91
C4–H16 0.94 1.08 7.82
C5–H17 0.86 1.08 15.26
C6–H18 0.85 1.09 16.63
C6–H19 1.18 1.09 -1.24
C7–H20 1.12 1.09 -1.02
C7–H21 1.15 1.09 -0.81
O10–H22 0.91 0.96 3.02